# Enthalpies of isomers (calculated, gas phase, 298.15 K)

## C7H10O3S (±0.02 eV)

isomer: relative enthalpy (eV)
CS(=O)(=O)C1=CCC[C@@H]1C=O: 0.000
C=CC(=O)/C=C\[C@@H](O)[S@@](C)=O: 0.856
CC#CCC(=O)CS(C)(=O)=O: 0.857

## C12H13NO3 (±0.03 eV)

Cc1ccc([C@@H]2C(=O)OC[C@H]2C(N)=O)cc1: 0.000
O=C(O)C[C@@H]1CC[C@@H](c2ccncc2)C1=O: 0.419
CC(=O)CCOC(=O)/C=C/c1ccncc1: 1.379
C[C@@H](COc1ccccc1)OC(=O)CC#N: 1.390
CC#C[C@@H](CO)Cc1ccc([N+](=O)[O-])cc1: 5.235

## C9H15NO4 (±0.01 eV)

O=C(O)[C@@H]1CC[C@H]2OCNCC[C@@H]2O1: 0.000
O=C(O)[C@@H]1CC[C@H]2OCNCC[C@H]2O1: 0.121
O=C(O)[C@@H]1CC[C@@H]2OCNCC[C@@H]2O1: 0.235
O=C(O)[C@@H]1CC[C@@H]2OCNCC[C@H]2O1: 0.265

## C11H12N2O3 (±0.011 eV)

CC(=O)/C=N/OC(=O)Cc1ccc(N)cc1: 0.000
CC(=O)/C=N\OC(=O)Cc1ccc(N)cc1: 0.153

## C3H6ClNO2 (±0.007 eV)

OC/C(CCl)=N\O: 0.000
OC/C(CCl)=N/O: 0.063

## C18H25NO5 (±0.015 eV)

CCO[C@@H]1C[C@@H](NO)[C@H]1OC(=O)[C@@]1(CO)Cc2ccccc2[C@H]1C: 0.000
CCO[C@@H]1C[C@@H](NO)[C@@H]1OC(=O)[C@]1(CO)Cc2ccccc2[C@H]1C: 0.022
CCO[C@@H]1C[C@@H](NO)[C@@H]1OC(=O)[C@@]1(CO)Cc2ccccc2[C@H]1C: 0.024
CCO[C@@H]1C[C@@H](NO)[C@H]1OC(=O)[C@]1(CO)Cc2ccccc2[C@@H]1C: 0.077

## C7H15NS (±0.008 eV)

CCCN(C)/C=C/SC: 0.000
CCCN(C)/C=C\SC: 0.125

## C14H15N5O3S2 (±0.015 eV)

C[C@@]1(/C=N/O)C[C@H](NC(=O)c2conn2)S[C@@H]1Sc1ccncc1: 0.000
C[C@@]1(/C=N/O)C[C@H](NC(=O)c2conn2)S[C@H]1Sc1ccncc1: 0.053
C[C@@]1(/C=N/O)C[C@@H](NC(=O)c2conn2)S[C@@H]1Sc1ccncc1: 0.097
C[C@@]1(/C=N\O)C[C@@H](NC(=O)c2conn2)S[C@@H]1Sc1ccncc1: 0.193